**Calculated bond strengths of CC(C)CC(=O)Nc1cccc(S)c1 (gas phase, 298.15 K, ±0.6 kcal/mol)**

bond	radicals formed	bond dissociation enthalpy (kcal/mol)
C-C	methyl radical ([CH3]) + C[CH]CC(=O)Nc1cccc(S)c1	88.7
C-C	isopropyl radical (C[CH]C) + [CH2]C(=O)Nc1cccc(S)c1	84.7
C-C	[CH2]C(C)C + O=[C]Nc1cccc(S)c1	88.4
C-N	CC(C)C[C]=O + [NH]c1cccc(S)c1	84.1
C-N	CC(C)CC([NH])=O + Sc1c[c]ccc1	110.6
C-S	CC(C)CC(=O)Nc1c[c]ccc1 + sulfanyl radical ([SH])	88.0
C-H	[CH2]C(C)CC(=O)Nc1cccc(S)c1 + hydrogen atom ([H])	101.7
C-H	C[C](C)CC(=O)Nc1cccc(S)c1 + hydrogen atom ([H])	96.9
C-H	CC(C)[CH]C(=O)Nc1cccc(S)c1 + hydrogen atom ([H])	94.0
N-H	CC(C)CC(=O)[N]c1cccc(S)c1 + hydrogen atom ([H])	96.9
C-H	CC(C)CC(=O)Nc1[c]ccc(S)c1 + hydrogen atom ([H])	113.7
C-H	CC(C)CC(=O)Nc1c[c]cc(S)c1 + hydrogen atom ([H])	112.9
C-H	CC(C)CC(=O)Nc1cc[c]c(S)c1 + hydrogen atom ([H])	114.0
S-H	CC(C)CC(=O)Nc1cccc([S])c1 + hydrogen atom ([H])	80.7
C-H	CC(C)CC(=O)Nc1[c]c(S)ccc1 + hydrogen atom ([H])	113.0